Distorted molecules, calculated positions (Å), displacements from the relaxed shape (Å), forces (eV/Å, ±0.009) and work on the way back, half of force times distance (eV). Atoms in the order of the SMILES, hydrogens last

O=C1[C@@H](Cl)CC[C@H]1S

atom x y z dx dy dz Fx Fy Fz work
O1 0.366 -1.446 1.900 0.029 0.015 -0.009 1.301 -11.014 14.756 0.130
C2 0.308 -0.856 1.027 0.022 -0.109 0.082 -1.795 13.394 -16.628 1.431
C3 0.515 -1.136 -0.541 -0.139 -0.001 -0.052 3.691 1.317 1.823 0.305
Cl4 0.036 -2.672 -0.705 -0.104 0.101 0.198 -1.451 -4.849 -1.541 0.322
C5 -0.044 -0.062 -1.435 -0.102 -0.026 -0.080 5.095 1.843 3.505 0.424
C6 0.265 1.134 -0.456 0.068 -0.075 0.012 -1.450 3.096 -1.354 0.174
C7 -0.096 0.650 0.887 0.054 -0.063 -0.050 3.424 1.882 4.426 0.077
S8 -1.801 0.772 1.170 0.158 0.032 0.032 -1.779 -0.727 1.315 0.131
H9 1.645 -1.096 -0.534 -0.100 0.025 0.015 -0.814 0.019 -0.430 -0.038
H10 0.443 0.094 -2.346 -0.122 0.033 -0.035 0.608 -0.263 -1.368 0.017
H11 -0.990 -0.270 -1.484 0.003 -0.013 0.054 -5.584 -0.501 -0.812 0.027
H12 -0.369 2.093 -0.580 0.069 0.063 0.214 0.368 -1.569 -0.513 0.092
H13 1.242 1.671 -0.512 0.012 0.108 -0.037 -0.139 -1.469 -0.046 0.079
H14 0.474 1.344 1.749 0.155 0.071 0.006 -1.255 -1.847 -2.058 0.169
H15 -1.763 0.030 2.353 0.228 0.088 0.141 -0.220 0.689 -1.072 0.070

Sum of the work: 3.411 eV. Energy above the relaxed shape: 3.220 eV

O=C(O)CC(=O)O/N=C\c1ccncc1

atom x y z dx dy dz Fx Fy Fz work
O1 2.532 1.810 1.543 0.043 0.043 -0.003 -3.047 -0.035 3.345 0.071
C2 1.802 1.614 2.583 -0.060 0.103 0.046 6.032 -0.912 -5.815 0.362
O3 1.510 2.475 3.452 0.035 0.039 0.020 -2.392 -1.751 3.674 0.039
C4 1.546 0.279 3.029 0.099 0.149 0.055 -3.932 -2.522 -2.745 0.458
C5 1.718 -0.815 1.934 0.181 0.050 0.086 -2.622 -1.461 -2.838 0.396
O6 2.356 -1.804 1.757 0.059 -0.021 -0.051 0.514 1.587 1.565 0.041
O7 0.599 -0.806 0.856 -0.067 -0.089 0.057 2.354 0.395 1.718 0.047
N8 -0.065 0.339 1.006 0.132 -0.040 0.059 -3.937 2.039 -2.783 0.383
C9 -0.907 0.599 -0.039 0.050 0.062 0.032 -0.179 0.851 2.162 -0.056
C10 -1.035 -0.144 -1.289 0.062 0.044 0.050 1.182 -2.210 -1.710 0.055
C11 -2.040 0.334 -2.246 0.042 0.046 -0.037 3.590 -1.296 4.021 0.029
C12 -2.155 -0.309 -3.416 0.125 0.030 0.013 -4.926 0.280 -5.225 0.338
N13 -1.599 -1.427 -3.883 -0.025 -0.031 -0.047 1.673 1.142 3.094 0.111
C14 -0.630 -1.846 -2.974 0.003 0.000 0.029 1.641 -2.326 -0.660 0.007
C15 -0.119 -1.445 -1.733 0.232 -0.152 0.027 -9.215 7.294 -3.656 1.673
H16 1.664 3.297 3.154 -0.144 0.015 0.045 1.082 4.742 -1.700 0.081
H17 2.121 -0.187 3.701 -0.013 0.021 -0.046 2.577 -0.483 3.348 0.099
H18 0.478 0.286 3.384 0.036 0.112 0.001 0.968 -0.554 -0.326 0.014
H19 -1.726 1.503 0.098 -0.104 0.121 0.035 2.625 -2.220 -0.069 0.272
H20 -2.648 1.123 -1.893 0.040 -0.020 0.044 -0.611 0.770 -0.236 0.025
H21 -3.092 0.100 -4.176 -0.052 0.080 -0.064 2.764 -0.988 2.097 0.178
H22 -0.134 -2.739 -3.340 -0.068 -0.039 0.008 -0.020 -0.124 -0.180 -0.002
H23 0.573 -1.777 -1.145 0.145 -0.063 0.004 3.877 -2.215 2.919 -0.357

Sum of the work: 4.263 eV. Energy above the relaxed shape: 4.655 eV

C[S@](=O)[C@@](N)(C#N)CCl

atom x y z dx dy dz Fx Fy Fz work
C1 -1.318 -1.388 1.251 -0.062 0.035 0.183 5.902 0.952 -13.171 1.371
S2 -0.312 0.033 1.303 0.046 -0.080 -0.015 -2.358 5.381 1.132 0.278
O3 -1.355 1.317 1.477 0.017 0.136 0.040 2.951 -3.828 -0.523 0.246
C4 0.453 0.282 -0.520 0.061 0.036 -0.106 -0.912 -3.427 1.158 0.151
N5 1.504 -0.720 -0.635 0.010 -0.069 -0.025 1.712 8.072 -0.168 0.268
C6 -0.543 -0.054 -1.509 0.115 -0.042 -0.111 0.873 1.126 1.482 0.056
N7 -1.429 -0.104 -2.222 0.089 0.133 -0.082 -1.798 -0.531 -1.615 0.049
C8 0.791 1.726 -0.555 -0.031 0.022 0.006 5.394 -2.287 -3.147 0.118
Cl9 2.003 2.220 0.623 -0.133 0.132 0.050 0.189 -0.211 0.080 0.024
H10 -1.973 -1.240 0.351 0.052 0.032 0.037 -0.120 -0.407 1.337 -0.015
H11 -1.628 -1.699 2.039 0.079 -0.047 0.008 -4.074 -3.118 9.526 0.050
H12 -0.489 -2.235 0.853 0.082 -0.011 0.062 -2.074 1.849 1.021 0.064
H13 1.256 -1.600 -0.627 0.037 0.022 -0.056 -1.500 -5.268 0.377 0.096
H14 2.232 -0.379 -0.029 0.006 0.090 -0.093 0.483 -0.970 0.108 0.047
H15 0.067 2.373 -0.523 0.081 0.015 -0.188 -4.594 2.891 0.822 0.242
H16 1.203 1.887 -1.621 0.008 0.017 -0.054 -0.075 -0.226 1.581 0.045

Sum of the work: 3.089 eV. Energy above the relaxed shape: 3.133 eV

C=C[C@H](CC(C)=O)N/C=C\C(N)=O

atom x y z dx dy dz Fx Fy Fz work
C1 -2.210 2.523 -0.942 0.069 -0.226 0.220 -4.042 11.573 -5.153 2.014
C2 -1.791 1.567 -1.532 0.000 0.000 0.000 3.706 -9.063 -2.140 0.000
C3 -1.430 0.433 -0.615 0.000 0.000 0.000 0.471 -1.261 -0.316 0.000
C4 -1.604 0.754 0.872 0.000 0.000 0.000 0.015 -0.105 0.042 0.000
C5 -1.244 -0.476 1.687 0.000 0.000 0.000 -0.005 -0.042 -0.014 0.000
C6 -0.036 -0.388 2.572 0.000 0.000 0.000 0.003 0.016 -0.024 0.000
O7 -1.900 -1.490 1.575 0.000 0.000 0.000 0.006 0.021 0.016 0.000
N8 -0.070 0.009 -0.890 0.000 0.000 0.000 0.035 -0.138 0.040 0.000
C9 0.302 -1.288 -0.901 0.000 0.000 0.000 0.037 0.019 0.018 0.000
C10 1.581 -1.743 -0.835 0.000 0.000 0.000 0.025 0.027 -0.002 0.000
C11 2.701 -0.836 -0.653 0.000 0.000 0.000 -0.023 -0.003 0.001 0.000
N12 3.940 -1.410 -0.577 0.000 0.000 0.000 -0.017 0.052 0.012 0.000
O13 2.574 0.387 -0.528 0.000 0.000 0.000 0.017 -0.015 -0.005 0.000
H14 -2.510 3.504 -1.898 0.000 0.000 0.000 0.689 -2.397 2.714 0.000
H15 -2.465 2.998 -0.127 0.000 0.000 0.000 -0.795 1.075 4.608 0.000
H16 -1.609 1.366 -2.581 0.000 0.000 0.000 -0.195 0.460 0.091 0.000
H17 -2.075 -0.420 -0.843 0.000 0.000 0.000 0.022 -0.082 0.053 0.000
H18 -0.974 1.602 1.142 0.000 0.000 0.000 0.002 -0.015 0.020 0.000
H19 -2.645 1.007 1.079 0.000 0.000 0.000 0.025 -0.039 0.027 0.000
H20 0.835 -0.155 1.954 0.000 0.000 0.000 -0.005 -0.002 0.004 0.000
H21 -0.153 0.431 3.283 0.000 0.000 0.000 0.000 0.002 0.001 0.000
H22 0.118 -1.325 3.096 0.000 0.000 0.000 0.002 -0.008 0.008 0.000
H23 0.696 0.663 -0.755 0.000 0.000 0.000 0.015 -0.006 0.008 0.000
H24 -0.514 -1.997 -0.976 0.000 0.000 0.000 0.002 0.002 0.006 0.000
H25 1.753 -2.806 -0.888 0.000 0.000 0.000 0.007 -0.032 -0.010 0.000
H26 4.074 -2.352 -0.889 0.000 0.000 0.000 0.007 -0.032 -0.008 0.000
H27 4.725 -0.786 -0.605 0.000 0.000 0.000 -0.005 -0.007 0.001 0.000

Sum of the work: 2.014 eV. Energy above the relaxed shape: 2.509 eV

CC#C/C=C\c1cccc([SiH3])c1

atom x y z dx dy dz Fx Fy Fz work
C1 0.462 -2.301 -3.308 -0.061 -0.034 -0.037 3.049 0.069 3.138 0.152
C2 -0.244 -2.235 -1.991 0.019 0.015 0.052 -0.044 -0.595 -1.512 0.044
C3 -0.903 -2.262 -0.978 -0.004 -0.057 0.037 -0.776 0.235 1.125 -0.016
C4 -1.740 -2.243 0.255 -0.052 -0.029 0.086 5.519 4.551 -3.122 0.344
C5 -1.651 -1.225 1.133 0.068 0.056 -0.008 -4.032 -4.022 2.293 0.259
C6 -0.961 -0.007 1.293 0.007 0.024 0.026 1.703 -1.203 -1.859 0.033
C7 -1.374 0.811 2.256 -0.003 -0.064 -0.001 1.252 4.925 1.958 0.160
C8 -0.677 2.114 2.456 0.037 0.030 0.024 -2.808 -2.517 0.393 0.085
C9 0.320 2.409 1.604 -0.050 0.001 -0.020 1.187 -0.192 -0.261 0.027
C10 0.785 1.508 0.605 -0.024 -0.013 -0.030 -0.122 -0.260 0.405 0.003
Si11 2.222 1.896 -0.449 -0.049 -0.029 -0.003 1.075 1.280 -0.223 0.045
C12 0.177 0.281 0.474 0.046 -0.029 0.005 -1.265 0.360 0.242 0.034
H13 0.938 -3.284 -3.501 0.123 -0.001 0.026 -0.997 0.391 -0.133 0.063
H14 1.383 -1.669 -3.154 -0.043 -0.001 0.005 -0.671 -0.364 -0.181 -0.014
H15 -0.006 -1.829 -4.103 0.047 0.030 -0.003 -1.377 0.305 -1.489 0.026
H16 -2.325 -3.024 0.230 0.020 0.042 -0.051 -3.300 -3.655 1.008 0.135
H17 -2.403 -1.560 1.977 0.014 -0.095 0.028 1.418 1.490 -1.138 0.077
H18 -2.193 0.655 2.910 0.019 0.032 0.020 -0.659 -0.654 0.248 0.014
H19 -1.076 2.791 3.237 -0.032 0.019 0.040 0.608 -0.463 -0.629 0.027
H20 0.883 3.284 1.799 0.003 -0.068 0.033 0.405 0.966 -0.218 0.036
H21 3.388 1.026 -0.306 0.006 0.045 -0.099 0.125 -0.305 0.361 0.024
H22 1.933 1.801 -1.864 0.033 -0.031 0.009 -0.386 -0.021 -0.570 0.009
H23 2.703 3.313 -0.191 -0.026 0.017 -0.044 -0.291 -0.603 -0.013 0.001
H24 0.393 -0.453 -0.297 -0.064 -0.065 -0.009 0.384 0.281 0.176 0.022

Sum of the work: 1.590 eV. Energy above the relaxed shape: 1.606 eV

[N-]=[N+]=NC(=O)CC(N)=O

atom x y z dx dy dz Fx Fy Fz work
N1 -2.572 0.438 -3.069 0.060 -0.077 -0.016 2.597 0.702 5.870 -0.004
N2 -2.088 0.553 -1.994 0.110 -0.080 0.032 -3.580 -0.967 -8.003 0.286
N3 -1.718 0.762 -0.850 0.069 -0.086 0.010 -9.267 7.558 -1.900 0.654
C4 -0.776 0.174 -0.449 -0.067 0.177 0.073 11.968 -13.220 -2.062 1.646
O5 -0.252 -0.852 -1.297 -0.008 -0.034 -0.012 -1.839 4.415 3.366 0.088
C6 -0.296 0.202 0.886 -0.026 -0.022 -0.012 1.103 2.660 1.559 0.053
C7 1.181 0.006 1.240 -0.039 -0.086 0.034 1.047 4.414 0.181 0.207
N8 1.804 -0.748 0.336 -0.106 0.060 -0.138 10.496 4.781 12.689 1.288
O9 1.742 0.830 2.083 0.041 0.089 -0.030 -2.045 -4.034 -2.615 0.182
H10 -0.597 1.183 1.217 -0.005 -0.018 -0.024 0.173 0.322 0.930 0.014
H11 -0.843 -0.485 1.425 -0.055 0.035 -0.083 -1.392 -1.607 1.275 0.043
H12 1.590 -1.200 -0.341 0.098 0.025 -0.002 -4.900 -6.632 -10.205 0.313
H13 2.934 -1.046 0.646 0.038 -0.164 0.002 -4.361 1.607 -1.086 0.216

Sum of the work: 4.987 eV. Energy above the relaxed shape: 5.005 eV